**Computed conformers (isolated molecules, atoms numbered as in the SMILES, hydrogens last, ±0.4 kJ/mol)**

N#CC/N=C\CN:

| conformer | shape | energy above the lowest (kJ/mol) |
| --- | --- | --- |
| 1 | C2-C3-N4-C5 -59°; N4-C5-C6-N7 114°; C5-C6-N7-H13 -77° | 0.0 |
| 2 | C2-C3-N4-C5 -61°; N4-C5-C6-N7 -158°; C5-C6-N7-H13 -167° | 0.2 |
| 3 | C2-C3-N4-C5 -51°; N4-C5-C6-N7 -47°; C5-C6-N7-H13 -79° | 2.4 |
| 4 | C2-C3-N4-C5 -148°; N4-C5-C6-N7 -59°; C5-C6-N7-H13 -64° | 6.3 |
| 5 | C2-C3-N4-C5 -104°; N4-C5-C6-N7 51°; C5-C6-N7-H13 176° | 6.8 |

N#CC/N=C\Cl:

| conformer | shape | energy above the lowest (kJ/mol) |
| --- | --- | --- |
| 1 | C2-C3-N4-C5 179° | 0.0 |
| 2 | C2-C3-N4-C5 -79° | 1.0 |

N#CC/N=C/c1ccc(C(F)(F)F)cc1:

| conformer | shape | energy above the lowest (kJ/mol) |
| --- | --- | --- |
| 1 | C2-C3-N4-C5 -121°; N4-C5-C6-C7 180°; C8-C9-C10-F11 -81° | 0.0 |
| 2 | C2-C3-N4-C5 180°; N4-C5-C6-C7 -179°; C8-C9-C10-F11 -87° | 6.8 |

N#CC/N=C/c1ccncc1:

| conformer | shape | energy above the lowest (kJ/mol) |
| --- | --- | --- |
| 1 | C2-C3-N4-C5 -122°; N4-C5-C6-C7 -1° | 0.0 |
| 2 | C2-C3-N4-C5 179°; N4-C5-C6-C7 1° | 6.8 |

N#CC/N=C\c1ccncc1:

| conformer | shape | energy above the lowest (kJ/mol) |
| --- | --- | --- |
| 1 | C2-C3-N4-C5 -101°; N4-C5-C6-C7 -134° | 0.0 |
| 2 | C2-C3-N4-C5 -143°; N4-C5-C6-C7 -46° | 4.3 |
| 3 | C2-C3-N4-C5 -68°; N4-C5-C6-C7 -71° | 8.1 |

N#Cc1ccc(/C=N/C[C@H]2CO2)cc1:

| conformer | shape | energy above the lowest (kJ/mol) |
| --- | --- | --- |
| 1 | C5-C6-C7-N8 -175°; C7-N8-C9-C10 -92°; N8-C9-C10-C11 -15° | 0.0 |
| 2 | C5-C6-C7-N8 -180°; C7-N8-C9-C10 110°; N8-C9-C10-C11 -148° | 0.2 |
| 3 | C5-C6-C7-N8 -1°; C7-N8-C9-C10 118°; N8-C9-C10-C11 90° | 3.8 |